Calculated deprotonation enthalpies (isolated molecules, 298.15 K, ±0.5 kcal/mol)

Cc1cccc(O)c1

ion formed: atom, deprotonation enthalpy (kcal/mol)
Cc1cccc([O-])c1: O, 349.7

Cc1cccc(S)c1

Cc1cccc([S-])c1: S, 340.4